# Tautomers, computed (isolated molecules, 298.15 K, ±0.011 to 0.03 eV)

| tautomer A | tautomer B | ΔH (A to B) (eV) | ΔG (A to B) (eV) |
| --- | --- | --- | --- |
| CS(=O)(=O)C(O)C(=O)OCC1CC1 | CS(=O)(=O)C(=O)C(O)OCC1CC1 | 0.929 | 0.906 |
| CS(=O)(=O)C(O)C(=O)OCC1CC1 | CS(=O)(=O)C(O)=C(O)OCC1CC1 | 0.931 | 0.935 |
| O=C(OCCO)c1cccc(O)c1 | O=C1C=CC=C(C(=O)OCCO)C1 | 0.802 | 0.768 |
| CC(=O)Oc1cccc(OCBr)c1 | C=C(O)Oc1cccc(OCBr)c1 | 1.071 | 1.089 |
| C=Cc1nc2ccc(Cl)cc2[nH]1 | C=Cc1nc2cc(Cl)ccc2[nH]1 | 0.008 | 0.011 |
| C=Cc1nc2ccc(Cl)cc2[nH]1 | CC=C1N=c2ccc(Cl)cc2=N1 | 0.942 | 0.939 |
| COc1nc2ccc(C=O)cc2[nH]1 | COC1=Nc2cc(=CO)ccc2=N1 | 1.179 | 1.190 |
| COc1nc2ccc(C=O)cc2[nH]1 | COc1nc2cc(C=O)ccc2[nH]1 | 0.017 | 0.017 |
| COc1nc2ccc(C=O)cc2[nH]1 | COC1=NC2=CC(C=O)C=CC2=N1 | 1.494 | 1.472 |
| O=CCC=S | O=CC=CS | -0.307 | -0.259 |
| O=CCC=S | OC=CC=S | -0.311 | -0.240 |
| CC(=O)OC(C)CC1CCC1 | C=C(O)OC(C)CC1CCC1 | 1.184 | 1.225 |
| CCCS(=O)(=O)NCOC(C)=O | C=C(O)OCNS(=O)(=O)CCC | 1.098 | 1.133 |
| N#Cc1cc(N)no1 | N#Cc1cc(=N)[nH]o1 | 0.918 | 0.921 |
| CC(C)C(C[N+](=O)[O-])C(=O)NCC(N)=O | CC(C)C(C[N+](=O)[O-])=C(O)NC=C(N)O | 1.833 | 1.886 |
| CC(C)C(C[N+](=O)[O-])C(=O)NCC(N)=O | CC(C)C(C[N+](=O)[O-])C(=O)NC=C(N)O | 0.851 | 0.906 |
| CC(C)C(C[N+](=O)[O-])C(=O)NCC(N)=O | CC(C)C(C[N+](=O)[O-])=C(O)NCC(=N)O | 1.530 | 1.579 |
| CC(C)C(C[N+](=O)[O-])C(=O)NCC(N)=O | CC(C)C(C=[N+]([O-])O)=C(O)NCC(=N)O | 1.716 | 1.774 |
| CC(=O)CC=NOC(=O)CC#N | C=C(O)C=CNOC(O)=CC#N | 1.457 | 1.490 |
| CC(=O)CC=NOC(=O)CC#N | CC(=O)C=CNOC(=O)CC#N | 0.243 | 0.232 |
| CC(=O)CC=NOC(=O)CC#N | CC(=O)CC=NOC(O)=CC#N | 0.625 | 0.609 |
| CC(=O)CC=NOC(=O)CC#N | C=C(O)CC=NOC(O)=CC#N | 1.039 | 1.072 |
| CSCOCC(N)=O | CSCOCC(=N)O | 0.519 | 0.536 |
| CSCOCC(N)=O | CSCOC=C(N)O | 1.105 | 1.103 |